Computed forces (±0.009 eV/Å), one bond to hydrogen stretched or pressed. Atoms in the order of the SMILES, hydrogens last

molecule,bond,relaxed length (Å),length (Å),"force on H, away from its neighbour (eV/Å)",energy above the relaxed shape (eV)
CSC[C@@H](OC(C)=O)c1ccc(C#N)cc1,C7–H25,1.087,1.197,-2.712,0.164